# Calculated conformers (gas phase, atoms numbered as in the SMILES, hydrogens last, ±0.4 kJ/mol)

## C=C[C@H]1C[C@H](/C=N\[C@@]23CCCc4snnc4[C@H]2CCCO3)O1

conformer: shape, relative energy (kJ/mol)
- 1: C1-C2-C3-C4 -105°; C4-C5-C6-N7 109°; C6-N7-C8-C9 79°; N7 on C8 axial; C9 on C8 equatorial; C16 on C17 equatorial, 0.0
- 2: C1-C2-C3-C4 27°; C4-C5-C6-N7 107°; C6-N7-C8-C9 78°; N7 on C8 axial; C9 on C8 equatorial; C16 on C17 equatorial, 5.0
- 3: C1-C2-C3-C4 131°; C4-C5-C6-N7 108°; C6-N7-C8-C9 76°; N7 on C8 axial; C9 on C8 equatorial; C16 on C17 equatorial, 11.7
- 4: C1-C2-C3-C4 -104°; C4-C5-C6-N7 82°; C6-N7-C8-C9 109°, 15.5

## O=C(O)CCC(=O)C[C@H](O)C1CCC1

- 1: O1-C2-O3-H15 1°; O1-C2-C4-C5 -6°; C2-C4-C5-C6 -68°; C4-C5-C6-O7 -18°; C5-C6-C8-C9 -94°; hydrogen bond O10-H···O1 2.01 Å, 0.0
- 2: O1-C2-O3-H15 -1°; O1-C2-C4-C5 3°; C2-C4-C5-C6 63°; C4-C5-C6-O7 29°; C5-C6-C8-C9 166°; hydrogen bond O10-H···O7 2.06 Å, 0.4
- 3: O1-C2-O3-H15 0°; O1-C2-C4-C5 -4°; C2-C4-C5-C6 178°; C4-C5-C6-O7 2°; C5-C6-C8-C9 -173°; hydrogen bond O10-H···O7 2.08 Å, 2.3
- 4: O1-C2-O3-H15 0°; O1-C2-C4-C5 -5°; C2-C4-C5-C6 -69°; C4-C5-C6-O7 -23°; C5-C6-C8-C9 -87°; hydrogen bond O10-H···O1 2.01 Å, 7.9
- 5: O1-C2-O3-H15 1°; O1-C2-C4-C5 -156°; C2-C4-C5-C6 61°; C4-C5-C6-O7 2°; C5-C6-C8-C9 158°; hydrogen bond O10-H···O7 2.08 Å, 8.9

## CS[C@H]1N[C@@H]1c1ccc(C#N)cc1

- 1: C1-S2-C3-N4 82°; N4-C5-C6-C7 -12°, 0.0
- 2: C1-S2-C3-N4 -149°; N4-C5-C6-C7 169°, 4.7
- 3: C1-S2-C3-N4 71°; N4-C5-C6-C7 -123°, 15.5
- 4: C1-S2-C3-N4 70°; N4-C5-C6-C7 47°, 15.6

## COC(=O)[C@H]1[C@H](P(C)C)[C@H](NC(=O)Nc2ccccc2)CC[C@@H]1F

- 1: C1-O2-C3-O4 3°; O2-C3-C5-C6 67°; C5-C6-P7-C8 34°; C6-C10-N11-C12 72°; C10-N11-C12-O13 10°; C3 on C5 axial; P7 on C6 axial; N11 on C10 equatorial; F24 on C23 axial, 0.0
- 2: C1-O2-C3-O4 -2°; O2-C3-C5-C6 120°; C5-C6-P7-C8 69°; C6-C10-N11-C12 159°; C10-N11-C12-O13 -11°; C3 on C5 equatorial; P7 on C6 equatorial; N11 on C10 axial; F24 on C23 equatorial, 6.7
- 3: C1-O2-C3-O4 1°; O2-C3-C5-C6 140°; C5-C6-P7-C8 166°; C6-C10-N11-C12 100°; C10-N11-C12-O13 6°, 10.2
- 4: C1-O2-C3-O4 4°; O2-C3-C5-C6 70°; C5-C6-P7-C8 -25°; C6-C10-N11-C12 71°; C10-N11-C12-O13 13°; C3 on C5 axial; P7 on C6 axial; N11 on C10 equatorial; F24 on C23 axial, 13.1
- 5: C1-O2-C3-O4 0°; O2-C3-C5-C6 167°; C5-C6-P7-C8 -176°; C6-C10-N11-C12 151°; C10-N11-C12-O13 -10°, 25.1